**Electron affinities of radicals, computed (gas phase, 298.15 K, ±0.018 eV)**

radical       anion          electron affinity (eV)
[O]N=C(F)CCl  [O-]N=C(F)CCl  2.302